# Conformers, calculated (gas phase, atoms numbered as in the SMILES, hydrogens last, machine-learned potential, ±0.4 kJ/mol)

## C=C(F)[C@@H]1C[C@](F)([C@@H](N)CO)C[C@@H](CCO)O1

conformer  shape                                                                                                                                                                                                         relative energy (kJ/mol)
1          C1-C2-C4-C5 116°; C5-C6-C8-N9 -66°; C6-C8-N9-H24 162°; C6-C8-C10-O11 174°; C8-C10-O11-H28 -74°; C2 on C4 equatorial; F7 on C6 axial; C8 on C6 equatorial; C14 on C13 axial; hydrogen bond O16-H···O17 2.09 Å  0.00
2          C1-C2-C4-C5 117°; C5-C6-C8-N9 53°; C6-C8-N9-H24 -49°; C6-C8-C10-O11 -71°; C8-C10-O11-H28 56°; C2 on C4 equatorial; F7 on C6 axial; C8 on C6 equatorial; C14 on C13 axial                                      11.89
3          C1-C2-C4-C5 127°; C5-C6-C8-N9 54°; C6-C8-N9-H24 -50°; C6-C8-C10-O11 -73°; C8-C10-O11-H28 57°; hydrogen bond O16-H···O17 2.00 Å                                                                                14.55
4          C1-C2-C4-C5 -118°; C5-C6-C8-N9 -60°; C6-C8-N9-H24 -69°; C6-C8-C10-O11 173°; C8-C10-O11-H28 44°; hydrogen bond O11-H···N9 2.25 Å; hydrogen bond O16-H···O17 2.00 Å                                             14.78
5          C1-C2-C4-C5 117°; C5-C6-C8-N9 -70°; C6-C8-N9-H24 78°; C6-C8-C10-O11 174°; C8-C10-O11-H28 -177°                                                                                                                16.35

## C=C[C@@H](O/C=C\c1ccc(Cl)cc1)C(C)C

conformer  shape                                                                                        relative energy (kJ/mol)
1          C1-C2-C3-O4 120°; C2-C3-O4-C5 -72°; C3-O4-C5-C6 179°; C5-C6-C7-C8 178°; C2-C3-C14-C15 59°    0.00
2          C1-C2-C3-O4 -10°; C2-C3-O4-C5 -76°; C3-O4-C5-C6 173°; C5-C6-C7-C8 2°; C2-C3-C14-C15 54°      1.15
3          C1-C2-C3-O4 129°; C2-C3-O4-C5 -68°; C3-O4-C5-C6 178°; C5-C6-C7-C8 2°; C2-C3-C14-C15 -56°     1.36
4          C1-C2-C3-O4 128°; C2-C3-O4-C5 -70°; C3-O4-C5-C6 172°; C5-C6-C7-C8 4°; C2-C3-C14-C15 -57°     1.56
5          C1-C2-C3-O4 128°; C2-C3-O4-C5 -70°; C3-O4-C5-C6 -176°; C5-C6-C7-C8 177°; C2-C3-C14-C15 -60°  1.83

## CC(=O)CO/C=C/C#N

conformer  shape                                                 relative energy (kJ/mol)
1          C1-C2-C4-O5 31°; C2-C4-O5-C6 73°; C4-O5-C6-C7 -2°     0.00
2          C1-C2-C4-O5 5°; C2-C4-O5-C6 -179°; C4-O5-C6-C7 0°     0.35
3          C1-C2-C4-O5 177°; C2-C4-O5-C6 77°; C4-O5-C6-C7 0°     5.60
4          C1-C2-C4-O5 168°; C2-C4-O5-C6 70°; C4-O5-C6-C7 -178°  6.67

## CC(=O)CO/C=C\C#N

conformer  shape                                                 relative energy (kJ/mol)
1          C1-C2-C4-O5 -176°; C2-C4-O5-C6 72°; C4-O5-C6-C7 5°    0.00
2          C1-C2-C4-O5 -20°; C2-C4-O5-C6 -81°; C4-O5-C6-C7 164°  7.69
3          C1-C2-C4-O5 17°; C2-C4-O5-C6 82°; C4-O5-C6-C7 -167°   7.70
4          C1-C2-C4-O5 4°; C2-C4-O5-C6 -176°; C4-O5-C6-C7 -176°  7.88
5          C1-C2-C4-O5 -180°; C2-C4-O5-C6 -180°; C4-O5-C6-C7 0°  11.14

## CP(C)CC(=O)CC(F)(F)F

conformer  shape                                                                   relative energy (kJ/mol)
1          C1-P2-C4-C5 75°; P2-C4-C5-O6 -97°; C4-C5-C7-C8 81°; C5-C7-C8-F9 175°    0.00
2          C1-P2-C4-C5 77°; P2-C4-C5-O6 -98°; C4-C5-C7-C8 58°; C5-C7-C8-F9 -74°    0.53
3          C1-P2-C4-C5 73°; P2-C4-C5-O6 -96°; C4-C5-C7-C8 -171°; C5-C7-C8-F9 -63°  1.86
4          C1-P2-C4-C5 44°; P2-C4-C5-O6 79°; C4-C5-C7-C8 165°; C5-C7-C8-F9 -57°    2.33

## NCc1ccc([N+](=O)[O-])nc1

conformer  shape                                                     relative energy (kJ/mol)
1          H12-N1-C2-C3 -69°; N1-C2-C3-C4 -45°; C5-C6-N7-O8 179°     0.00
2          H12-N1-C2-C3 -171°; N1-C2-C3-C4 -144°; C5-C6-N7-O8 -172°  2.55
3          H12-N1-C2-C3 58°; N1-C2-C3-C4 -81°; C5-C6-N7-O8 -1°       3.85